Computed geometry (isolated molecules, Å, at the energy minimum):

O[C@H](Cl)Cc1nc(Cl)co1, C5H5Cl2NO2:

15
O[C@H](Cl)Cc1nc(Cl)co1 C5H5Cl2NO2
O -0.629 0.458 -1.625
N -0.024 1.135 0.399
C 0.503 -1.727 1.013
H 0.628 -0.039 1.895
C 0.040 2.198 -0.481
H 0.356 -2.759 1.311
H -0.710 -1.904 -0.762
H -0.430 2.267 -2.668
Cl 2.029 -1.753 0.016
H -1.559 -1.325 0.681
O 0.654 -0.976 2.147
Cl 0.524 3.748 0.013
C -0.331 1.792 -1.713
C -0.420 0.142 -0.334
C -0.632 -1.259 0.109

Rotational constants (GHz): 1.771, 0.552, 0.511

O[C@H](Cn1cccc1)OCc1nnno1, C8H10N4O3:

25
O[C@H](Cn1cccc1)OCc1nnno1 C8H10N4O3
O 2.824 -1.699 -1.665
C -1.337 -1.085 2.675
H -1.059 -1.569 3.595
C -1.223 1.573 0.229
H 2.345 -0.488 0.690
O 1.069 0.937 0.067
C 2.164 -0.585 -1.415
C 1.566 -0.361 -0.059
H -0.912 2.417 0.840
O 0.136 2.283 -1.552
N 2.791 -0.458 -3.426
N -1.542 0.450 1.077
H 0.801 -1.124 0.124
C -2.185 -1.601 1.658
H -2.835 -0.617 -0.240
N 2.103 0.213 -2.437
H -0.307 0.896 2.751
C -0.091 1.212 -0.714
H -2.684 -2.554 1.651
H 0.840 2.012 -2.156
C -0.951 0.174 2.282
H -0.352 0.305 -1.273
C -2.285 -0.635 0.685
N 3.225 -1.556 -3.038
H -2.099 1.860 -0.349

Rotational constants (GHz): 1.164, 0.361, 0.309

OC(F)(F)/C(=N\c1ccco1)c1nccc2cnccc12, C14H9F2N3O2:

30
OC(F)(F)/C(=N\c1ccco1)c1nccc2cnccc12 C14H9F2N3O2
H -4.229 -2.851 0.071
C 3.990 1.003 2.381
C 4.076 1.886 1.348
C -0.681 -0.162 -1.028
C -1.548 -0.745 -0.046
N -3.398 -1.961 1.715
H 4.788 2.649 1.094
C 0.966 1.779 -1.609
C 0.517 0.644 -0.665
C -1.509 -0.501 1.348
H -1.945 -1.267 -3.829
O 3.041 1.743 0.493
H 2.396 -0.550 2.731
C -2.432 -1.110 2.156
F 1.097 2.912 -0.892
N 1.124 0.282 0.403
C -2.706 -1.819 -1.905
C -3.452 -2.184 0.426
H -3.480 -2.473 -2.281
F 2.210 1.465 -2.070
C -2.569 -1.597 -0.518
O 0.142 2.052 -2.632
H -0.224 1.196 -2.933
H -0.766 0.153 1.771
C 2.810 0.252 2.146
N -0.872 -0.348 -2.322
C 2.260 0.736 0.986
C -1.863 -1.163 -2.757
H 4.684 0.909 3.196
H -2.426 -0.929 3.222

Rotational constants (GHz): 0.523, 0.231, 0.173

OC(F)(F)c1c(F)ccc2nccnc12, C9H5F3N2O:

20
OC(F)(F)c1c(F)ccc2nccnc12 C9H5F3N2O
F 2.020 2.237 -1.497
F 0.879 3.046 0.791
C -1.726 0.654 1.322
H 0.088 -3.306 -1.462
H -1.327 2.667 1.944
N -1.986 -1.577 0.527
C -0.018 -0.326 -0.136
H -2.665 0.541 1.843
C -1.509 -2.568 -0.186
C -1.247 -0.437 0.564
C 0.737 0.879 -0.083
N 0.445 -1.382 -0.860
C 0.219 1.897 0.679
H -2.087 -3.481 -0.227
C -0.284 -2.471 -0.883
C -1.000 1.809 1.377
F 3.017 1.304 0.172
O 2.480 0.103 -1.604
C 2.073 1.083 -0.788
H 1.891 -0.672 -1.494

Rotational constants (GHz): 1.025, 0.548, 0.381

O[C@](F)(c1ccoc1)[C@]12CCSC[C@H]1CSN2, C11H14FNO2S2:

31
O[C@](F)(c1ccoc1)[C@]12CCSC[C@H]1CSN2 C11H14FNO2S2
C 2.019 0.071 -3.142
S 1.460 1.554 2.102
F -1.886 0.449 -1.785
C -1.033 -0.457 -1.149
H 2.814 0.486 -3.732
H 1.873 0.269 0.103
N -2.193 -0.266 0.978
C -0.234 2.071 1.701
H 0.215 -2.027 2.818
H 2.315 -0.576 1.582
C -0.289 -1.137 2.444
C 0.906 0.601 -2.580
H 0.578 1.622 -2.648
H -2.316 -1.696 -0.543
C 1.543 0.033 1.114
C 0.238 -0.489 -1.929
O -1.596 -1.706 -1.189
H 0.070 1.828 -0.401
H 0.404 -1.659 0.504
H -2.560 0.562 1.426
H -0.176 -0.332 3.169
H -0.914 1.736 2.487
H -1.610 2.040 0.043
S -2.022 -1.522 2.144
C -0.679 1.557 0.342
C 0.228 -0.738 1.062
C 1.000 -1.587 -2.162
H -0.230 3.158 1.712
H 0.882 -2.622 -1.900
C -0.900 0.042 0.320
O 2.095 -1.263 -2.894

Rotational constants (GHz): 0.549, 0.361, 0.289

O[C@](F)(c1ccoc1)[C@@]12CCSC[C@H]1CSN2, C11H14FNO2S2:

31
O[C@](F)(c1ccoc1)[C@@]12CCSC[C@H]1CSN2 C11H14FNO2S2
H 0.976 -2.701 0.832
H -1.035 0.009 3.014
C 1.092 0.322 0.662
H -1.074 -1.690 0.782
O 2.074 1.272 0.659
H 2.720 0.209 -1.839
H 3.180 -2.385 -2.595
H -2.363 1.034 0.491
H -0.057 -0.911 -1.971
C 1.582 -0.810 -0.186
H -2.782 -1.354 1.071
H -1.190 0.009 -2.940
S -2.321 -1.071 -1.208
S -0.697 2.342 2.519
C -0.289 0.999 0.294
C -0.890 -0.218 -1.918
F 0.950 -0.214 1.952
N -0.214 2.370 0.842
C 1.442 -2.138 0.046
C -1.889 -1.009 0.549
C -1.571 0.744 2.422
H 1.626 2.114 0.858
H -0.870 2.953 0.336
H -1.265 1.829 -1.407
H -2.590 0.852 2.788
C -0.482 1.087 -1.226
C 2.376 -0.698 -1.375
H 0.434 1.459 -1.692
C -1.568 0.422 0.932
O 2.065 -2.861 -0.919
C 2.629 -1.966 -1.774

Rotational constants (GHz): 0.585, 0.373, 0.292